Bond lengths and angles of C=CO[C@@H](C=C)/C=C\[S@](C)=O (computed, isolated molecules, atoms numbered as in the SMILES, hydrogens last)

bond     length (Å)
C1=C2    1.334
C2-O3    1.356
O3-C4    1.421
C4-C5    1.501
C5=C6    1.330
C4-C7    1.511
C7=C8    1.334
C8-S9    1.770
S9-C10   1.800
S9=O11   1.482
C1-H12   1.078
C1-H13   1.078
C2-H14   1.081
C4-H15   1.089
C5-H16   1.082
C6-H17   1.079
C6-H18   1.080
C7-H19   1.085
C8-H20   1.084
C10-H21  1.088
C10-H22  1.087
C10-H23  1.088

angle       value (degrees)
C1-C2-O3    128.3
C2-O3-C4    116.3
O3-C4-C5    108.6
O3-C4-C7    108.5
C5-C4-C7    109.5
C4-C5-C6    124.9
C4-C7-C8    129.5
C7-C8-S9    126.0
C8-S9-C10   95.7
C8-S9-O11   109.0
C10-S9-O11  106.8